Distorted molecules, calculated positions (Å) and forces (eV/Å, ±0.009). Atoms in the order of the SMILES, hydrogens last

**O=C(O)CCC(=O)NO**

Energy above the relaxed shape: 0.27 eV

atom,x (Å),y (Å),z (Å),Fx (eV/Å),Fy (eV/Å),Fz (eV/Å)
O1,1.14,-0.11,1.53,-0.03,0.48,-0.38
C2,0.51,-1.08,1.20,0.41,-0.73,0.57
O3,0.22,-2.04,2.10,-0.87,-0.65,-1.60
C4,0.05,-1.44,-0.18,0.10,3.07,-0.27
C5,0.36,-0.23,-1.18,-0.75,-2.47,0.18
C6,-0.52,0.91,-0.92,-2.72,0.59,-0.43
O7,-1.75,0.94,-1.23,2.12,-0.14,0.46
N8,0.04,1.99,-0.35,1.27,-0.46,0.56
O9,-0.82,3.00,0.02,0.51,0.55,0.45
H10,0.56,-1.76,2.93,0.58,0.52,1.32
H11,0.51,-2.32,-0.52,0.89,-1.34,-0.37
H12,-1.00,-1.62,-0.17,-0.90,-0.13,0.07
H13,1.40,0.01,-1.08,0.67,0.27,-0.11
H14,0.14,-0.62,-2.19,0.26,0.40,0.40
H15,0.78,1.79,0.34,-0.69,0.35,-0.58
H16,-1.66,2.64,-0.27,-0.84,-0.30,-0.28

**C/C(O)=N\O**

Energy above the relaxed shape: 0.66 eV

atom,x (Å),y (Å),z (Å),Fx (eV/Å),Fy (eV/Å),Fz (eV/Å)
C1,0.06,0.17,-1.11,-4.05,-2.59,-1.49
C2,0.10,-0.42,0.24,0.29,-3.16,-2.54
O3,0.28,-1.83,0.12,0.02,1.64,3.71
N4,-0.07,0.10,1.36,-0.40,2.07,0.88
O5,-0.31,1.55,1.09,0.38,-1.70,0.05
H6,0.71,0.90,-1.29,2.84,2.68,-0.36
H7,-0.95,0.65,-1.35,1.13,-0.75,0.66
H8,0.18,-0.67,-1.87,0.04,1.03,0.97
H9,0.33,-2.11,1.11,-0.15,0.32,-2.53
H10,-0.39,1.83,2.00,-0.10,0.47,0.66

**CC(=O)CC[C@@H](C#N)CC=O**

Energy above the relaxed shape: 0.40 eV

atom,x (Å),y (Å),z (Å),Fx (eV/Å),Fy (eV/Å),Fz (eV/Å)
C1,2.62,0.01,1.30,-1.94,0.49,0.97
C2,1.61,-0.37,0.25,0.65,-2.81,0.45
O3,1.28,-1.56,0.10,0.18,1.47,0.23
C4,1.10,0.69,-0.63,-0.67,1.64,0.07
C5,-0.10,0.32,-1.47,-0.75,-0.12,-0.30
C6,-1.47,0.38,-0.73,-0.24,-0.99,-0.62
C7,-2.55,0.26,-1.76,0.97,0.50,0.94
N8,-3.36,0.24,-2.58,-0.33,-0.16,-0.32
C9,-1.69,-0.74,0.31,-0.92,-1.92,-1.53
C10,-1.16,-0.49,1.63,2.09,3.40,0.84
O11,-0.64,0.62,1.96,-1.26,-2.50,-0.64
H12,3.33,0.67,0.90,0.99,0.88,-0.53
H13,2.05,0.59,2.08,0.57,-0.54,-0.63
H14,3.10,-0.83,1.76,0.01,-0.45,-0.01
H15,0.90,1.59,-0.01,-0.02,-0.41,-0.24
H16,1.90,1.00,-1.28,0.41,-0.05,-0.24
H17,0.04,-0.66,-1.92,-0.09,-0.10,0.23
H18,-0.22,0.99,-2.32,0.27,0.24,0.15
H19,-1.58,1.33,-0.23,-0.09,0.25,0.01
H20,-1.27,-1.75,-0.09,-0.62,1.64,0.70
H21,-2.80,-0.94,0.44,0.99,0.21,-0.15
H22,-1.15,-1.29,2.34,-0.19,-0.66,0.61

**CNC(=O)[C@@H](N)Cl**

Energy above the relaxed shape: 4.83 eV

atom,x (Å),y (Å),z (Å),Fx (eV/Å),Fy (eV/Å),Fz (eV/Å)
C1,0.12,1.70,-1.61,10.79,-5.56,-3.38
N2,0.18,0.26,-1.22,3.04,4.58,6.17
C3,0.34,0.18,0.30,-6.57,-3.78,-5.65
O4,0.26,1.05,1.06,1.90,3.20,1.44
C5,-0.39,-1.14,0.73,6.43,-5.91,0.36
N6,0.55,-1.41,2.18,-3.58,2.30,-2.20
Cl7,-2.11,-1.53,0.60,0.49,1.18,0.50
H8,0.27,1.57,-2.69,-0.26,0.78,-0.03
H9,1.17,2.22,-1.30,-2.88,-1.08,-0.27
H10,-0.65,2.19,-1.47,-7.37,4.47,2.19
H11,-0.28,-0.45,-1.67,-1.30,-1.88,-1.09
H12,0.13,-2.18,0.13,-1.47,3.36,1.24
H13,-0.07,-2.05,2.64,-0.12,-0.80,0.54
H14,0.22,-0.50,2.58,0.91,-0.86,0.19

**C[S@@](=O)C1=CCC[C@H]1OC(F)(F)F**

Energy above the relaxed shape: 4.86 eV

atom,x (Å),y (Å),z (Å),Fx (eV/Å),Fy (eV/Å),Fz (eV/Å)
C1,-1.28,-2.32,-0.36,-3.00,-3.24,-10.19
S2,-0.34,-1.61,-1.73,-1.41,2.38,-1.59
O3,-1.26,-1.27,-2.94,1.59,-1.04,2.67
C4,-0.05,0.02,-0.96,-2.90,0.37,-5.77
C5,-0.53,1.20,-1.56,-1.09,-3.40,0.73
C6,-0.07,2.28,-0.64,-7.17,1.53,-3.75
C7,0.90,1.71,0.11,8.22,3.73,5.56
C8,0.81,0.29,0.08,3.28,-4.80,4.48
O9,0.01,-0.29,1.33,-1.01,1.94,-0.39
C10,0.67,-0.69,2.41,3.21,1.62,-3.94
F11,-0.11,-0.80,3.42,-0.18,-1.12,0.89
F12,1.35,-1.78,1.92,-0.34,-1.37,2.07
F13,1.74,0.13,2.72,-1.16,-0.24,0.47
H14,-1.58,-3.43,-1.14,0.86,2.73,2.73
H15,-2.22,-1.93,-0.33,-2.27,1.57,1.01
H16,-0.68,-2.54,0.33,4.13,-1.68,5.83
H17,-1.36,1.23,-2.35,1.75,-0.01,1.13
H18,-0.97,2.65,-0.16,-0.28,-0.46,0.88
H19,0.07,3.12,-1.19,1.68,2.45,-1.49
H20,1.92,2.03,-0.39,-1.57,-0.96,1.00
H21,0.98,2.29,1.16,0.03,-1.97,-2.01
H22,1.83,-0.38,0.15,-2.36,1.92,-0.33

**Nc1ccc([C@@H]2[C@@H]3[C@H](c4ccc(Cl)cc4)[C@H]23)cc1**

Energy above the relaxed shape: 1.10 eV

atom,x (Å),y (Å),z (Å),Fx (eV/Å),Fy (eV/Å),Fz (eV/Å)
N1,-3.04,1.13,2.29,-0.06,-0.01,0.00
C2,-2.09,1.21,1.27,0.04,0.01,-0.04
C3,-0.73,1.37,1.58,-0.03,-0.01,0.03
C4,0.21,1.49,0.57,0.02,0.00,-0.02
C5,-0.16,1.45,-0.77,0.00,0.02,0.00
C6,0.85,1.52,-1.87,0.03,0.00,-0.04
C7,1.27,0.34,-2.70,0.11,0.00,-0.27
C8,1.99,-0.49,-1.69,-1.71,-0.68,0.54
C9,1.16,-1.25,-0.56,13.79,4.94,0.96
C10,0.02,-1.67,-0.65,-8.88,-3.04,-1.28
C11,-0.61,-2.28,0.43,-0.40,-0.60,1.26
C12,0.10,-2.43,1.62,-0.96,-0.14,-0.65
Cl13,-0.68,-3.17,2.98,0.02,0.01,0.02
C14,1.41,-1.99,1.74,1.05,0.48,-0.25
C15,2.01,-1.38,0.65,-2.45,-0.75,-0.43
C16,2.24,0.98,-1.74,-0.12,-0.13,0.21
C17,-1.52,1.32,-1.07,0.01,-0.02,-0.01
C18,-2.47,1.20,-0.07,0.02,0.00,0.02
H19,-2.69,0.74,3.15,0.01,-0.01,0.02
H20,-3.89,0.66,2.01,0.03,0.01,0.01
H21,-0.42,1.39,2.62,0.00,0.00,-0.01
H22,1.26,1.59,0.82,0.00,0.00,0.00
H23,0.80,2.43,-2.45,-0.01,0.00,0.01
H24,1.38,0.30,-3.77,0.01,0.07,0.00
H25,2.81,-1.07,-2.11,-0.11,-0.13,0.19
H26,-0.53,-1.52,-1.57,-0.21,-0.05,-0.05
H27,-1.63,-2.63,0.36,0.00,-0.02,0.04
H28,1.94,-2.13,2.67,-0.01,-0.02,0.06
H29,3.03,-1.01,0.74,-0.14,0.07,-0.38
H30,3.16,1.47,-2.02,-0.01,-0.03,0.05
H31,-1.83,1.28,-2.11,0.00,0.00,0.00
H32,-3.52,1.10,-0.33,-0.01,0.00,0.00